Proton affinities (calculated, gas phase, 298.15 K, from a machine-learned potential, ±0.5 kcal/mol)

O=CC1C=CNC=C1

ion formed: atom, proton affinity (kcal/mol)
- O=CC1C=C[NH2+]C=C1: N, 205.1

CCN1CCC(N)CC1

- CC[NH+]1CCC(N)CC1: N, 236.8

O=C(O)Nc1ncns1

- O=C(O)Nc1nc[nH+]s1: N, 212.7
- O=C(O)Nc1[nH+]cns1: N, 209.8
- OC(=[OH+])Nc1ncns1: O, 199.3

N#CC1CC1NC(=O)O

- N#CC1CC1NC(O)=[OH+]: O, 197.7
- [NH+]#CC1CC1NC(=O)O: N, 194.5
- N#CC1CC1NC(=O)[OH2+]: O, 174.9

Cc1nc(CN)co1

- Cc1[nH+]c(CN)co1: N, 224.4
- Cc1nc(C[NH3+])co1: N, 223.1

CN(C)C=CCCN

- C[NH+](C)C=CCCN: N, 236.7
- CN(C)C=CCC[NH3+]: N, 228.9

NCC#CC[N+](=O)[O-]

- [NH3+]CC#CC[N+](=O)[O-]: N, 212.4